Calculated positions (Å) and forces (eV/Å, ±0.009), one bond to hydrogen stretched or pressed. Atoms in the order of the SMILES, hydrogens last

molecule,bond,relaxed length (Å),length (Å),"force on H, away from its neighbour (eV/Å)",energy above the relaxed shape (eV)
NCN(OC(F)(F)F)C(=O)O,O11–H16,0.964,1.254,-5.816,1.157
C=C[C@H](NC(C)=O)S/C=C/OC,C6–H18,1.088,1.414,-4.532,1.003
C(=C\c1ccccc1)/CCc1ccccc1,C5–H20,1.080,1.189,-2.788,0.167
COCC(=O)CCC(=O)C(C)(C)C,C13–H31,1.090,0.959,6.402,0.367
O[C@H](Cc1cccs1)[C@H](O)Oc1ccccc1,C6–H23,1.079,1.296,-4.267,0.567
COC[C@H]1C[C@H]1c1ccc(OC)cc1,C14–H30,1.083,1.191,-2.776,0.167

NCN(OC(F)(F)F)C(=O)O

atom,x (Å),y (Å),z (Å),Fx (eV/Å),Fy (eV/Å),Fz (eV/Å)
N1,-1.762,0.351,-1.438,-0.003,-0.011,-0.019
C2,-1.337,0.639,-0.104,0.008,0.017,-0.044
N3,0.064,0.314,0.230,-0.016,-0.018,0.089
O4,0.271,-1.085,0.191,0.007,-0.044,-0.020
C5,0.490,-1.553,1.456,0.019,0.029,0.020
F6,-0.546,-1.325,2.258,-0.005,0.001,0.005
F7,1.559,-1.019,2.020,-0.019,-0.013,-0.009
F8,0.661,-2.854,1.338,0.004,-0.011,-0.002
C9,1.040,1.018,-0.465,0.515,0.223,-0.269
O10,0.840,2.122,-0.904,-0.162,0.159,-0.018
O11,2.202,0.365,-0.534,3.593,3.059,-2.403
H12,-1.664,-0.628,-1.664,-0.003,0.002,0.006
H13,-1.257,0.904,-2.116,-0.003,0.004,0.015
H14,-1.436,1.701,0.093,0.009,0.003,0.003
H15,-1.940,0.086,0.609,-0.001,-0.016,0.008
H16,2.995,1.148,-1.108,-3.943,-3.384,2.639

C=C[C@H](NC(C)=O)S/C=C/OC

atom,x (Å),y (Å),z (Å),Fx (eV/Å),Fy (eV/Å),Fz (eV/Å)
C1,-1.425,-1.238,-3.455,-0.019,0.017,-0.001
C2,-0.519,-1.749,-2.625,0.024,-0.009,0.012
C3,-0.223,-1.231,-1.253,-0.026,-0.025,0.051
N4,-0.885,0.001,-0.947,0.035,-0.004,0.044
C5,-1.330,0.269,0.320,0.031,0.002,-0.530
C6,-1.668,1.714,0.582,-0.819,1.839,-3.028
O7,-1.438,-0.591,1.175,-0.042,0.129,0.107
S8,1.613,-1.065,-1.124,0.009,-0.014,-0.017
C9,1.707,-0.518,0.535,0.005,-0.028,0.019
C10,1.944,0.777,0.784,-0.002,0.038,0.040
O11,1.998,1.379,1.987,-0.008,-0.020,-0.024
C12,1.691,0.553,3.103,0.005,0.007,0.004
H13,-2.040,-0.394,-3.172,0.004,-0.002,-0.004
H14,-1.584,-1.670,-4.431,0.000,-0.002,-0.004
H15,0.073,-2.605,-2.927,-0.005,0.004,0.003
H16,-0.531,-1.947,-0.492,0.013,0.006,-0.018
H17,-0.659,0.789,-1.533,-0.043,-0.002,0.031
H18,-1.972,2.427,-0.601,0.972,-2.255,3.809
H19,-2.509,1.760,1.268,-0.109,0.142,-0.225
H20,-0.807,2.182,1.062,-0.025,0.166,-0.237
H21,1.518,-1.238,1.318,-0.002,0.012,-0.016
H22,2.124,1.479,-0.018,0.006,0.008,-0.013
H23,1.733,1.199,3.973,-0.006,-0.010,-0.003
H24,0.694,0.124,2.997,0.003,-0.003,0.004
H25,2.427,-0.246,3.202,-0.001,0.002,-0.002

C(=C\c1ccccc1)/CCc1ccccc1

atom,x (Å),y (Å),z (Å),Fx (eV/Å),Fy (eV/Å),Fz (eV/Å)
C1,-0.625,0.862,0.530,0.003,-0.024,0.012
C2,-1.374,0.226,1.439,0.037,0.005,-0.022
C3,-0.976,-0.970,2.192,-0.014,-0.014,0.029
C4,0.119,-1.762,1.825,0.094,-0.057,-0.057
C5,0.472,-2.875,2.574,2.004,-1.420,-0.691
C6,-0.264,-3.226,3.704,0.088,-0.100,-0.012
C7,-1.360,-2.456,4.072,0.004,0.012,-0.013
C8,-1.713,-1.342,3.320,-0.008,0.008,-0.006
C9,-1.069,2.065,-0.236,0.013,0.022,0.005
C10,-1.139,1.805,-1.751,-0.026,0.000,-0.008
C11,0.187,1.378,-2.318,0.010,-0.002,-0.008
C12,1.193,2.318,-2.548,0.008,0.000,0.007
C13,2.442,1.928,-3.016,0.005,-0.001,-0.005
C14,2.705,0.585,-3.263,0.022,0.001,-0.007
C15,1.712,-0.361,-3.042,-0.054,-0.005,0.014
C16,0.462,0.035,-2.574,0.042,0.002,-0.008
H17,0.369,0.492,0.304,-0.002,0.010,0.003
H18,-2.357,0.624,1.673,-0.014,0.000,0.002
H19,0.688,-1.515,0.940,0.003,0.007,-0.004
H20,1.404,-3.536,2.245,-2.186,1.551,0.767
H21,0.012,-4.096,4.284,-0.011,0.020,-0.004
H22,-1.942,-2.723,4.943,0.004,-0.004,-0.001
H23,-2.567,-0.744,3.610,0.004,-0.001,-0.001
H24,-0.366,2.886,-0.063,-0.009,-0.005,0.003
H25,-2.047,2.392,0.121,-0.004,0.000,-0.001
H26,-1.476,2.716,-2.249,0.006,-0.009,0.006
H27,-1.884,1.032,-1.944,-0.001,-0.002,0.003
H28,0.994,3.366,-2.357,-0.002,0.003,-0.003
H29,3.209,2.670,-3.190,-0.010,0.000,0.001
H30,3.676,0.279,-3.627,-0.004,0.004,0.001
H31,1.906,-1.408,-3.234,0.001,0.007,-0.003
H32,-0.308,-0.705,-2.399,-0.005,-0.007,0.001

COCC(=O)CCC(=O)C(C)(C)C

atom,x (Å),y (Å),z (Å),Fx (eV/Å),Fy (eV/Å),Fz (eV/Å)
C1,1.032,4.052,-3.074,-0.007,0.003,0.012
O2,0.652,2.756,-2.670,-0.004,-0.005,-0.013
C3,1.520,2.248,-1.690,0.025,-0.002,-0.005
C4,1.056,0.884,-1.227,0.014,0.003,0.014
O5,1.838,0.144,-0.671,-0.011,0.002,-0.009
C6,-0.389,0.521,-1.451,-0.003,0.001,0.026
C7,-0.772,-0.715,-0.665,-0.015,-0.028,-0.008
C8,-0.684,-0.468,0.831,-0.011,0.009,0.006
O9,-0.660,0.666,1.261,-0.001,-0.007,0.000
C10,-0.624,-1.677,1.761,-0.072,-0.056,-0.030
C11,-1.659,-2.724,1.348,0.000,0.011,-0.020
C12,-0.882,-1.227,3.194,-0.002,-0.034,0.016
C13,0.786,-2.270,1.656,-4.184,-4.222,-1.441
H14,0.322,4.377,-3.828,0.007,-0.003,0.002
H15,2.039,4.052,-3.501,0.001,-0.001,-0.005
H16,1.008,4.748,-2.231,0.001,0.002,0.003
H17,2.546,2.160,-2.061,-0.018,-0.001,0.004
H18,1.535,2.896,-0.803,-0.001,0.006,-0.004
H19,-0.534,0.379,-2.523,-0.002,-0.001,-0.021
H20,-1.003,1.377,-1.172,0.007,-0.002,-0.005
H21,-0.142,-1.562,-0.934,-0.005,0.009,0.004
H22,-1.802,-1.003,-0.892,0.011,0.006,0.005
H23,-1.475,-3.106,0.344,-0.001,0.005,0.021
H24,-2.670,-2.317,1.383,-0.020,0.000,-0.001
H25,-1.613,-3.567,2.038,0.000,-0.001,-0.001
H26,-0.146,-0.491,3.509,-0.002,0.013,0.006
H27,-0.827,-2.088,3.862,0.000,0.016,-0.015
H28,-1.869,-0.775,3.292,0.019,0.000,-0.003
H29,1.001,-2.636,0.652,-0.073,-0.058,0.004
H30,0.873,-3.108,2.350,-0.069,-0.047,-0.052
H31,1.450,-1.616,1.881,4.415,4.382,1.512

O[C@H](Cc1cccs1)[C@H](O)Oc1ccccc1

atom,x (Å),y (Å),z (Å),Fx (eV/Å),Fy (eV/Å),Fz (eV/Å)
O1,-2.895,-0.292,1.224,0.008,0.003,0.000
C2,-1.493,-0.473,1.365,0.004,0.024,0.005
C3,-1.104,0.122,2.710,0.009,-0.008,-0.009
C4,0.360,0.009,2.993,0.015,-0.023,0.015
C5,1.299,1.003,2.981,0.067,0.189,-0.011
C6,2.613,0.534,3.263,3.125,2.277,0.158
C7,2.649,-0.812,3.478,0.241,0.055,0.030
S8,1.091,-1.510,3.343,-0.005,0.010,-0.001
C9,-0.796,0.216,0.200,-0.037,-0.018,0.000
O10,-1.129,1.566,0.136,-0.011,0.002,-0.003
O11,-1.236,-0.497,-0.942,0.007,0.019,0.012
C12,-0.564,-0.303,-2.121,-0.003,-0.006,-0.002
C13,0.371,0.707,-2.328,-0.010,-0.005,-0.009
C14,1.006,0.795,-3.565,0.014,0.016,0.006
C15,0.712,-0.096,-4.587,0.017,0.001,-0.050
C16,-0.236,-1.092,-4.369,-0.011,-0.020,-0.004
C17,-0.872,-1.199,-3.142,0.008,0.001,-0.009
H18,-3.152,-0.719,0.401,-0.004,-0.003,-0.001
H19,-1.236,-1.535,1.335,0.004,-0.004,0.000
H20,-1.382,1.175,2.718,-0.001,0.011,0.003
H21,-1.694,-0.379,3.477,0.004,0.002,-0.005
H22,1.049,2.034,2.775,0.004,-0.007,-0.002
H23,3.661,1.294,3.317,-3.449,-2.506,-0.182
H24,3.501,-1.426,3.713,-0.016,-0.009,-0.003
H25,0.288,0.154,0.282,0.019,0.007,0.002
H26,-2.081,1.619,0.285,0.016,-0.008,0.001
H27,0.581,1.433,-1.559,0.006,0.002,0.012
H28,1.732,1.581,-3.725,-0.009,-0.008,0.000
H29,1.208,-0.014,-5.544,-0.016,-0.001,0.039
H30,-0.478,-1.794,-5.155,0.006,0.011,0.004
H31,-1.603,-1.973,-2.954,-0.001,-0.002,0.004

COC[C@H]1C[C@H]1c1ccc(OC)cc1

atom,x (Å),y (Å),z (Å),Fx (eV/Å),Fy (eV/Å),Fz (eV/Å)
C1,0.764,-1.198,-3.461,-0.001,0.017,0.033
O2,1.307,-0.092,-2.779,-0.009,-0.017,-0.013
C3,0.312,0.866,-2.480,-0.004,0.022,0.010
C4,0.940,1.989,-1.719,-0.002,0.000,-0.028
C5,0.060,2.890,-0.899,0.017,-0.013,-0.003
C6,1.012,1.948,-0.214,0.005,-0.007,0.001
C7,0.493,0.784,0.560,-0.027,0.143,-0.008
C8,1.079,-0.481,0.429,-0.023,-0.041,0.022
C9,0.632,-1.556,1.176,0.011,0.017,-0.006
C10,-0.417,-1.391,2.084,0.028,-0.003,-0.035
O11,-0.786,-2.506,2.772,0.001,-0.015,0.006
C12,-1.839,-2.362,3.702,-0.015,-0.004,0.005
C13,-1.014,-0.144,2.228,-0.070,0.111,0.034
C14,-0.552,0.928,1.462,-1.116,2.261,0.286
H15,0.285,-0.890,-4.395,-0.012,0.004,-0.016
H16,0.026,-1.718,-2.842,0.006,0.006,-0.004
H17,1.583,-1.874,-3.688,0.012,-0.021,-0.001
H18,-0.134,1.236,-3.412,0.007,0.001,0.000
H19,-0.489,0.407,-1.886,0.004,-0.003,-0.002
H20,1.778,2.451,-2.223,-0.014,-0.009,0.006
H21,-0.990,2.635,-0.854,0.000,0.000,0.006
H22,0.274,3.947,-0.888,0.000,0.008,0.001
H23,1.900,2.406,0.204,-0.002,0.006,-0.001
H24,1.878,-0.620,-0.288,0.000,0.015,0.010
H25,1.077,-2.535,1.074,0.001,-0.001,0.000
H26,-1.581,-1.647,4.485,0.003,-0.001,0.004
H27,-1.989,-3.343,4.142,0.010,0.013,-0.006
H28,-2.759,-2.041,3.210,-0.007,-0.002,-0.002
H29,-1.825,0.011,2.922,-0.004,-0.005,-0.003
H30,-1.067,1.994,1.590,1.204,-2.484,-0.297